## Computed reaction enthalpies from bond strengths (gas phase, 298.15 K, bond dissociation enthalpies in kcal/mol, ±0.6 kcal/mol)

O=[N+]([O-])C1CCCC(C2CC2)C1 + OO (hydrogen peroxide) → O=[N+]([O-])C1CCCC(O)C1 + OC1CC1 (hydroxycyclopropane); broken C-C in O=[N+]([O-])C1CCCC(C2CC2)C1 98.6, O-O in OO (hydrogen peroxide) 50.1; formed C-O in O=[N+]([O-])C1CCCC(O)C1 95.7, C-O in OC1CC1 (hydroxycyclopropane) 102.7; ΔH 148.7 - 198.4 = -49.7 kcal/mol

O=[N+]([O-])C1CCCC(CO)C1 + [H][H] (hydrogen) → O (water) + CC1CCCC([N+](=O)[O-])C1; broken O-C in O=[N+]([O-])C1CCCC(CO)C1 94.5, H-H in [H][H] (hydrogen) 104.1; formed O-H in O (water) 118.6, C-H in CC1CCCC([N+](=O)[O-])C1 102.1; ΔH 198.6 - 220.7 = -22.1 kcal/mol

O=[N+]([O-])C1CCCC(Cc2ccccc2)C1 + C (methane) → Cc1ccccc1 (toluene) + CC1CCCC([N+](=O)[O-])C1; broken C-C in O=[N+]([O-])C1CCCC(Cc2ccccc2)C1 103.7, C-H in C (methane) 104.7; formed C-C in Cc1ccccc1 (toluene) 103.0, C-H in CC1CCCC([N+](=O)[O-])C1 102.1; ΔH 208.4 - 205.1 = 3.3 kcal/mol